## Calculated bond strengths of NC(C=O)C(=O)OCC=O (gas phase, 298.15 K, some bonds left out, ±0.5 kcal/mol)

bond: radicals formed; bond dissociation enthalpy (kcal/mol)
C-C: N[CH]C(=O)OCC=O + formyl radical, [CH]=O; 62.9
C-C: N[CH]C=O + O=[C]OCC=O; 69.2
C-H: N[C](C=O)C(=O)OCC=O + hydrogen atom, [H]; 69.5
C-N: amino radical, [NH2] + O=C[CH]C(=O)OCC=O; 78.5
C-C: [CH2]OC(=O)C(N)C=O + formyl radical, [CH]=O; 81.9
C-H: NC(C=O)C(=O)OC[C]=O + hydrogen atom, [H]; 90.3
C-H: NC(C=O)C(=O)O[CH]C=O + hydrogen atom, [H]; 91.4
C-H: NC([C]=O)C(=O)OCC=O + hydrogen atom, [H]; 91.5
C-O: NC([C]=O)C=O + [O]CC=O; 100.7
N-H: [NH]C(C=O)C(=O)OCC=O + hydrogen atom, [H]; 103.2